A relaxed molecule: calculated positions (Å); atoms in the order of the SMILES, hydrogens last

20
C9H6BrF3O
F -3.564 0.569 -1.607
C -3.262 0.266 -0.338
F -3.840 1.204 0.427
F -3.857 -0.894 -0.053
C -1.780 0.216 -0.122
C -1.001 1.274 -0.585
C 0.367 1.259 -0.372
C 0.966 0.186 0.289
C 2.437 0.191 0.465
O 3.018 -0.865 1.256
C 3.317 -0.834 -0.106
Br 2.632 -2.243 -1.200
C 0.181 -0.862 0.757
C -1.194 -0.847 0.554
H -1.465 2.099 -1.105
H 0.976 2.080 -0.726
H 2.882 1.164 0.643
H 4.343 -0.622 -0.372
H 0.649 -1.682 1.280
H -1.806 -1.659 0.914

Bonds of each atom but hydrogen, with their lengths:
F1: C2 1.339
C2: F1 1.339, F3 1.341, F4 1.334, C5 1.498
F3: C2 1.341
F4: C2 1.334
C5: C2 1.498, C6 1.393, C14 1.389
C6: C5 1.393, C7 1.385, H15 1.080
C7: C6 1.385, C8 1.395, H16 1.082
C8: C7 1.395, C9 1.481, C13 1.391
C9: C8 1.481, O10 1.442, C11 1.467, H17 1.085
O10: C9 1.442, C11 1.395
C11: C9 1.467, O10 1.395, Br12 1.911, H18 1.081
Br12: C11 1.911
C13: C8 1.391, C14 1.390, H19 1.079
C14: C5 1.389, C13 1.390, H20 1.079

Aromatic bonds: C5:C6, C5:C14, C6:C7, C7:C8, C8:C13, C13:C14

SMILES: FC(F)(F)c1ccc([C@H]2O[C@H]2Br)cc1